**Calculated heats of reaction (gas phase, 298.15 K, from a machine-learned potential, ±3 kJ/mol)**

reaction: type; heat of reaction (kJ/mol)
OCc1cncnn1 + chlorine, ClCl -> OCc1cnc(Cl)nn1 + hydrogen chloride, Cl: chlorination of the aromatic ring; -116.3
OCc1cncnn1 -> O=Cc1cncnn1 + hydrogen, [H][H]: loss of hydrogen from the alcohol; 78.5
OCc1cncnn1 + nitric acid, O[N+](=O)[O-] -> O=[N+]([O-])c1ncc(CO)nn1 + water, O: nitration of the aromatic ring with nitric acid; -89.4
OCc1cncnn1 + chlorine, ClCl -> OCc1nncnc1Cl + hydrogen chloride, Cl: chlorination of the aromatic ring; -128.8
OCc1cnncn1 + nitric acid, O[N+](=O)[O-] -> O=[N+]([O-])c1nncnc1CO + water, O: nitration of the aromatic ring with nitric acid; -92.1
OCc1cnncn1 + chlorine, ClCl -> OCc1cnnc(Cl)n1 + hydrogen chloride, Cl: chlorination of the aromatic ring; -117.9
OCc1cnncn1 + chlorine, ClCl -> OC(Cl)c1cnncn1 + hydrogen chloride, Cl: chlorination of a saturated carbon; -132.1
OCc1cnncn1 + chlorine, ClCl -> OCc1ncnnc1Cl + hydrogen chloride, Cl: chlorination of the aromatic ring; -121.7
OCc1conn1 + chlorine, ClCl -> OC(Cl)c1conn1 + hydrogen chloride, Cl: chlorination of a saturated carbon; -129.4
OCc1conn1 + nitric acid, O[N+](=O)[O-] -> O=[N+]([O-])c1onnc1CO + water, O: nitration of the aromatic ring with nitric acid; -76.7
OCc1conn1 -> O=Cc1conn1 + hydrogen, [H][H]: loss of hydrogen from the alcohol; 70.5
OCc1conn1 + chlorine, ClCl -> OCc1nnoc1Cl + hydrogen chloride, Cl: chlorination of the aromatic ring; -102.5
OCc1n[nH]nc1S + chlorine, ClCl -> OC(Cl)c1n[nH]nc1S + hydrogen chloride, Cl: chlorination of a saturated carbon; -133.3
OCc1n[nH]nc1S -> O=Cc1n[nH]nc1S + hydrogen, [H][H]: loss of hydrogen from the alcohol; 63.4
OCc1n[nH]nc1S + methane, C -> methanol, CO + Cc1n[nH]nc1S: exchange of groups with methane; 19.0
OCc1nc(F)ns1 -> O=Cc1nc(F)ns1 + hydrogen, [H][H]: loss of hydrogen from the alcohol; 82.7
OCc1nc(F)ns1 + chlorine, ClCl -> OC(Cl)c1nc(F)ns1 + hydrogen chloride, Cl: chlorination of a saturated carbon; -125.7
OCc1nc[nH]n1 + chlorine, ClCl -> OC(Cl)c1nc[nH]n1 + hydrogen chloride, Cl: chlorination of a saturated carbon; -134.6
OCc1nc[nH]n1 + chlorine, ClCl -> OCc1n[nH]c(Cl)n1 + hydrogen chloride, Cl: chlorination of the aromatic ring; -109.4
OCc1nc[nH]n1 + nitric acid, O[N+](=O)[O-] -> O=[N+]([O-])c1nc(CO)n[nH]1 + water, O: nitration of the aromatic ring with nitric acid; -90.6
OCc1ncc(Cl)s1 -> O=Cc1ncc(Cl)s1 + hydrogen, [H][H]: loss of hydrogen from the alcohol; 69.2
OCc1ncc(Cl)s1 + nitric acid, O[N+](=O)[O-] -> O=[N+]([O-])c1nc(CO)sc1Cl + water, O: nitration of the aromatic ring with nitric acid; -92.6
OCc1ncc(Cl)s1 + methane, C -> methanol, CO + Cc1ncc(Cl)s1: exchange of groups with methane; 18.1
OCc1ncc(Cl)s1 + chlorine, ClCl -> OC(Cl)c1ncc(Cl)s1 + hydrogen chloride, Cl: chlorination of a saturated carbon; -133.4
OCc1nccnn1 + nitric acid, O[N+](=O)[O-] -> O=[N+]([O-])c1cnc(CO)nn1 + water, O: nitration of the aromatic ring with nitric acid; -94.5
OCc1nccnn1 + chlorine, ClCl -> OCc1ncc(Cl)nn1 + hydrogen chloride, Cl: chlorination of the aromatic ring; -117.0
OCc1nccnn1 -> O=Cc1nccnn1 + hydrogen, [H][H]: loss of hydrogen from the alcohol; 95.8
OCc1nccnn1 + chlorine, ClCl -> OCc1nncc(Cl)n1 + hydrogen chloride, Cl: chlorination of the aromatic ring; -125.7